Calculated proton affinities (isolated molecules, 298.15 K, ±0.6 kcal/mol):

**CCOB(O)c1nc(OC2CCCCCCC2)no1**

ion formed: atom, proton affinity (kcal/mol)
- CCOB(O)c1[nH+]c(OC2CCCCCCC2)no1: N, 219.7
- CCOB(O)c1nc(OC2CCCCCCC2)[nH+]o1: N, 209.9
- CC[OH+]B(O)c1nc(OC2CCCCCCC2)no1: O, 188.7
- CCOB(O)c1nc([OH+]C2CCCCCCC2)no1: O, 185.0
- CCOB([OH2+])c1nc(OC2CCCCCCC2)no1: O, 182.5

**CCOB(O)c1nnn(C(F)F)c1C=NO**

- CCOB(O)c1[nH+]nn(C(F)F)c1C=NO: N, 211.3
- CCOB(O)c1n[nH+]n(C(F)F)c1C=NO: N, 205.1
- CCOB(O)c1nnn(C(F)F)c1C=[NH+]O: N, 202.6
- CC[OH+]B(O)c1nnn(C(F)F)c1C=NO: O, 199.4
- CCOB([OH2+])c1nnn(C(F)F)c1C=NO: O, 185.7
- CCOB(O)c1nnn(C(F)F)c1C=N[OH2+]: O, 176.0

**CCOB(OC(C)=NO)c1nsc(Br)n1**

- CCOB(OC(C)=[NH+]O)c1nsc(Br)n1: N, 219.4
- CCOB(OC(C)=NO)c1nsc(Br)[nH+]1: N, 217.6
- CCOB(OC(C)=NO)c1nc(Br)s[nH+]1: N, 214.3
- CCOB([OH+]C(C)=NO)c1nsc(Br)n1: O, 194.5
- CCOB(OC(C)=N[OH2+])c1nsc(Br)n1: O, 186.0